# Calculated reaction thermochemistry (isolated molecules, 298.15 K, ±0.03 eV)

{"reaction": "CC(O)=C[N+](=O)[O-] + chlorine, ClCl ⇌ O=[N+]([O-])C=C(O)CCl + hydrogen chloride, Cl", "type": "chlorination of a saturated carbon", "reaction_enthalpy_ev": -1.014, "gibbs_energy_of_reaction_ev": -0.996}
{"reaction": "CC(O)=C[N+](=O)[O-] + 3 hydrogen, [H][H] ⇌ CC(O)=CN + 2 water, O", "type": "reduction of the nitro group with hydrogen", "reaction_enthalpy_ev": -4.355, "gibbs_energy_of_reaction_ev": -4.233}
{"reaction": "CC(O)=C[N+](=O)[O-] + hydrogen chloride, Cl ⇌ CC(O)(Cl)C[N+](=O)[O-]", "type": "addition of hydrogen chloride to the C=C bond", "reaction_enthalpy_ev": -0.290, "gibbs_energy_of_reaction_ev": 0.173}
{"reaction": "CC(O)=C[N+](=O)[O-] + hydrogen, [H][H] ⇌ CC(O)C[N+](=O)[O-]", "type": "hydrogenation of the C=C bond", "reaction_enthalpy_ev": -0.783, "gibbs_energy_of_reaction_ev": -0.426}
{"reaction": "CSC(=O)C[N+](=O)[O-] + methane, C ⇌ CC[N+](=O)[O-] + CSC=O", "type": "exchange of groups with methane", "reaction_enthalpy_ev": 0.102, "gibbs_energy_of_reaction_ev": 0.012}
{"reaction": "CSC(=O)C[N+](=O)[O-] + methane, C ⇌ CSC(C)=O + nitromethane, C[N+](=O)[O-]", "type": "exchange of groups with methane", "reaction_enthalpy_ev": -0.125, "gibbs_energy_of_reaction_ev": -0.261}
{"reaction": "CSC(=O)C[N+](=O)[O-] + hydrogen peroxide, OO ⇌ CS(=O)C(=O)C[N+](=O)[O-] + water, O", "type": "oxidation of the sulfur atom with hydrogen peroxide", "reaction_enthalpy_ev": -1.770, "gibbs_energy_of_reaction_ev": -1.684}
{"reaction": "CSC(=O)C[N+](=O)[O-] + chlorine, ClCl ⇌ O=C(C[N+](=O)[O-])SCCl + hydrogen chloride, Cl", "type": "chlorination of a saturated carbon", "reaction_enthalpy_ev": -0.977, "gibbs_energy_of_reaction_ev": -0.949}
{"reaction": "C=CC(OCC=CSC)OC(C)=O + 1,3-butadiene, C=CC=C ⇌ C=CC(OCC1CC=CCC1SC)OC(C)=O", "type": "Diels-Alder reaction with 1,3-butadiene", "reaction_enthalpy_ev": -1.658, "gibbs_energy_of_reaction_ev": -1.004}
{"reaction": "C=CC(OCC=CSC)OC(C)=O + hydrogen peroxide, OO ⇌ C=CC(OCC=CS(C)=O)OC(C)=O + water, O", "type": "oxidation of the sulfur atom with hydrogen peroxide", "reaction_enthalpy_ev": -2.110, "gibbs_energy_of_reaction_ev": -2.074}
{"reaction": "C=CC(OCC=CSC)OC(C)=O + hydrogen chloride, Cl ⇌ CSC=CCOC(OC(C)=O)C(C)Cl", "type": "addition of hydrogen chloride to the C=C bond", "reaction_enthalpy_ev": -0.767, "gibbs_energy_of_reaction_ev": -0.295}
{"reaction": "C=CC(OCC=CSC)OC(C)=O + hydrogen chloride, Cl ⇌ CSC=CCOC(CCCl)OC(C)=O", "type": "addition of hydrogen chloride to the C=C bond", "reaction_enthalpy_ev": -0.569, "gibbs_energy_of_reaction_ev": -0.152}
{"reaction": "CCC(S)C(=O)NCBr + methane, C ⇌ CCC(C)S + O=CNCBr", "type": "exchange of groups with methane", "reaction_enthalpy_ev": 0.429, "gibbs_energy_of_reaction_ev": 0.314}
{"reaction": "CCC(S)C(=O)NCBr + chlorine, ClCl ⇌ CCC(S)C(=O)NC(Cl)Br + hydrogen chloride, Cl", "type": "chlorination of a saturated carbon", "reaction_enthalpy_ev": -1.086, "gibbs_energy_of_reaction_ev": -1.054}
{"reaction": "CCC(S)C(=O)NCBr + chlorine, ClCl ⇌ CCC(S)(Cl)C(=O)NCBr + hydrogen chloride, Cl", "type": "chlorination of a saturated carbon", "reaction_enthalpy_ev": -1.151, "gibbs_energy_of_reaction_ev": -1.107}
{"reaction": "CCC(S)C(=O)NCBr + hydrogen chloride, Cl ⇌ CCC(S)C(=O)NCCl + hydrogen bromide, Br", "type": "exchange of bromine for chlorine", "reaction_enthalpy_ev": 0.104, "gibbs_energy_of_reaction_ev": 0.096}
{"reaction": "C=CC(C=O)C=CC(=O)OC + chlorine, ClCl ⇌ C=CC(C=O)C=CC(=O)OCCl + hydrogen chloride, Cl", "type": "chlorination of a saturated carbon", "reaction_enthalpy_ev": -1.146, "gibbs_energy_of_reaction_ev": -1.149}
{"reaction": "C=CC(C=O)C=CC(=O)OC + hydrogen peroxide, OO ⇌ C=CC(C=CC(=O)OC)C(=O)O + water, O", "type": "oxidation of the C(=O)-H group with hydrogen peroxide", "reaction_enthalpy_ev": -3.807, "gibbs_energy_of_reaction_ev": -3.760}
{"reaction": "C=CC(C=O)C=CC(=O)OC + methylamine, CN ⇌ C=CC(C=CC(=O)OC)C=NC + water, O", "type": "imine formation with methylamine", "reaction_enthalpy_ev": -0.231, "gibbs_energy_of_reaction_ev": -0.192}
{"reaction": "C=CC(C=O)C=CC(=O)OC + 1,3-butadiene, C=CC=C ⇌ C=CC(C=O)C1CC=CCC1C(=O)OC", "type": "Diels-Alder reaction with 1,3-butadiene", "reaction_enthalpy_ev": -1.704, "gibbs_energy_of_reaction_ev": -1.033}
{"reaction": "CC#CCC(=O)CC(O)C1CO1 + methylamine, CN ⇌ CC#CCC(CC(O)C1CO1)=NC + water, O", "type": "imine formation with methylamine", "reaction_enthalpy_ev": -0.060, "gibbs_energy_of_reaction_ev": 0.037}
{"reaction": "CC#CCC(=O)CC(O)C1CO1 + hydroxylamine, NO ⇌ CC#CCC(CC(O)C1CO1)=NO + water, O", "type": "oxime formation", "reaction_enthalpy_ev": -0.419, "gibbs_energy_of_reaction_ev": -0.327}
{"reaction": "CC#CCC(=O)CC(O)C1CO1 ⇌ CC#CCC(=O)CC=C1CO1 + water, O", "type": "loss of water", "reaction_enthalpy_ev": 0.857, "gibbs_energy_of_reaction_ev": 0.352}
{"reaction": "CC#CCC(=O)CC(O)C1CO1 + water, O ⇌ CC#CCC(O)(O)CC(O)C1CO1", "type": "hydration of the carbonyl group", "reaction_enthalpy_ev": -0.347, "gibbs_energy_of_reaction_ev": 0.217}
{"reaction": "NC(=O)c1ccc2cc(S)oc2c1 + water, O ⇌ ammonia, N + O=C(O)c1ccc2cc(S)oc2c1", "type": "hydrolysis of the C(=O)-N bond", "reaction_enthalpy_ev": -0.013, "gibbs_energy_of_reaction_ev": -0.009}
{"reaction": "NC(=O)c1ccc2cc(S)oc2c1 + methane, C ⇌ Cc1ccc2cc(S)oc2c1 + formamide, NC=O", "type": "exchange of groups with methane", "reaction_enthalpy_ev": 0.365, "gibbs_energy_of_reaction_ev": 0.227}
{"reaction": "NC(=O)c1ccc2cc(S)oc2c1 + chlorine, ClCl ⇌ NC(=O)c1ccc2cc(S)oc2c1Cl + hydrogen chloride, Cl", "type": "chlorination of the aromatic ring", "reaction_enthalpy_ev": -1.084, "gibbs_energy_of_reaction_ev": -1.060}
{"reaction": "NC(=O)c1ccc2cc(S)oc2c1 + chlorine, ClCl ⇌ NC(=O)c1ccc2c(Cl)c(S)oc2c1 + hydrogen chloride, Cl", "type": "chlorination of the aromatic ring", "reaction_enthalpy_ev": -1.153, "gibbs_energy_of_reaction_ev": -1.130}
{"reaction": "CC(CN)OS(C)(=O)=O + water, O ⇌ CC(O)CN + CS(=O)(=O)O", "type": "hydrolysis of the sulfonate or sulfate", "reaction_enthalpy_ev": 0.136, "gibbs_energy_of_reaction_ev": 0.065}
{"reaction": "CC(CN)OS(C)(=O)=O + ammonia, N ⇌ CC(N)CN + CS(=O)(=O)O", "type": "exchange of methylsulfonyloxy for amino", "reaction_enthalpy_ev": 0.117, "gibbs_energy_of_reaction_ev": 0.045}
{"reaction": "CC(CN)OS(C)(=O)=O + methane, C ⇌ ethylamine, CCN + CCOS(C)(=O)=O", "type": "exchange of groups with methane", "reaction_enthalpy_ev": 0.327, "gibbs_energy_of_reaction_ev": 0.187}
{"reaction": "CC(CN)OS(C)(=O)=O + methane, C ⇌ ethane, CC + CS(=O)(=O)OCCN", "type": "exchange of groups with methane", "reaction_enthalpy_ev": 0.299, "gibbs_energy_of_reaction_ev": 0.248}